Enthalpies of isomers, computed (gas phase, 298.15 K)

C8H9N (±0.8 kJ/mol):

isomer           enthalpy above the lowest of these (kJ/mol)
C=C/C=C/n1cccc1  0.0
C=C/C=C\n1cccc1  9.7

C6H9NO4 (±0.9 kJ/mol):

isomer                enthalpy above the lowest of these (kJ/mol)
COCC(=O)O/N=C/C(C)=O  0.0
COCC(=O)O/N=C\C(C)=O  17.1

C12H19N (±2 kJ/mol):

isomer                         enthalpy above the lowest of these (kJ/mol)
CCC[C@@H](CN)c1ccc(C)cc1       0.0
CC(C)(C)CCCc1ccncc1            2.4
CC(C)C[C@@H](CN)c1ccccc1       3.2
CCC[C@@H](N)CCc1ccccc1         6.2
CCC[C@@H](CN)Cc1ccccc1         12.4
C[C@@H](CCN)CCc1ccccc1         14.3
NCCCCCCc1ccccc1                20.6
CN(C)CCCCc1ccccc1              59.5
C=C[C@@H](N/C=C/C(=C)C)C1CCC1  246.7
C=C[C@@H](N/C=C/C1CCC1)C(=C)C  269.0
C=C[C@@H](C#CC)N/C=C/C(C)(C)C  287.4
C#CC[C@@H](C=C)N/C=C/C(C)(C)C  292.0